A distorted molecule, calculated forces (eV/Å, ±0.009) and positions (Å). Atoms in the order of the SMILES, hydrogens last

Clc1ccc([C@H](Br)CCc2ccccc2)cc1:

Energy above the relaxed shape: 8.168 eV

Forces:
Cl1 -0.455 -1.307 -2.123
C2 11.969 -4.936 -10.759
C3 -6.856 7.670 14.621
C4 -2.014 1.616 -2.980
C5 -3.485 0.023 5.051
C6 3.089 0.469 0.640
Br7 0.061 0.274 -0.272
C8 -1.021 1.526 5.478
C9 -3.750 -0.974 -0.417
C10 6.853 0.689 -5.458
C11 7.100 0.946 -1.042
C12 -7.249 2.559 7.283
C13 -5.487 -1.530 1.642
C14 9.826 2.828 -1.905
C15 -7.398 0.253 7.218
C16 -4.529 0.452 0.177
C17 -2.490 -4.140 -3.137
H18 -0.240 -0.252 -0.065
H19 2.835 -1.703 -1.603
H20 -1.082 -0.389 -0.300
H21 2.619 -0.518 -2.422
H22 -1.020 0.511 -2.229
H23 1.221 -0.036 0.201
H24 -0.129 -1.341 -0.300
H25 1.311 0.752 0.269
H26 1.090 -1.155 -1.659
H27 2.303 0.555 -0.619
H28 -5.614 -1.882 -0.985
H29 -1.267 -3.152 -5.843
H30 5.450 0.725 -0.170
H31 -1.640 1.465 1.708

Positions:
Cl1 -2.111 -1.498 -4.799
C2 -1.274 -0.689 -3.611
C3 -1.895 -0.170 -2.768
C4 -1.198 0.474 -1.563
C5 0.167 0.762 -1.797
C6 0.719 1.416 -0.574
Br7 1.440 3.194 -1.079
C8 1.943 0.688 0.045
C9 1.652 -0.617 0.753
C10 0.422 -0.622 1.824
C11 0.659 0.089 2.905
C12 -0.137 0.305 3.832
C13 -1.423 -0.207 3.607
C14 -1.845 -0.945 2.530
C15 -0.700 -1.029 1.426
C16 0.949 0.146 -2.764
C17 0.305 -0.472 -3.733
H18 -2.968 -0.165 -2.709
H19 -1.995 1.072 -0.835
H20 0.106 1.718 0.254
H21 2.671 0.587 -0.638
H22 2.442 1.204 0.982
H23 2.449 -1.146 1.204
H24 1.258 -1.193 -0.060
H25 1.657 0.404 2.982
H26 -0.145 0.970 4.771
H27 -2.345 -0.149 4.331
H28 -2.686 -1.265 2.195
H29 -0.969 -1.505 0.649
H30 1.904 0.311 -2.769
H31 0.903 -1.071 -4.566